## Calculated proton affinities of OCc1cncc(Cc2ccccc2)c1 (isolated molecules, 298.15 K, ±0.03 eV)

ion formed: atom | proton affinity (eV)
- OCc1c[nH+]cc(Cc2ccccc2)c1: N | 10.068
- [OH2+]Cc1cncc(Cc2ccccc2)c1: O | 8.222